Acidities, computed (isolated molecules, 298.15 K, ±0.02 eV):

ON=C(C[SiH3])c1ccc(C(F)(F)F)cc1:

ion formed: atom | deprotonation enthalpy (eV)
- [O-]N=C(C[SiH3])c1ccc(C(F)(F)F)cc1: O | 14.838

O=CCC(CS)c1ccc(Cl)cc1:

- O=CCC(C[S-])c1ccc(Cl)cc1: S | 14.839
- O=C[CH-]C(CS)c1ccc(Cl)cc1: C | 15.174

COC(=O)CSSCc1ccc([N+](=O)[O-])cc1:

- COC(=O)[CH-]SSCc1ccc([N+](=O)[O-])cc1: C | 14.678

CSN1CCC([N+](=O)[O-])CC1=O:

- CSN1CC[C-]([N+](=O)[O-])CC1=O: C | 15.044
- CSN1CCC([N+](=O)[O-])[CH-]C1=O: C | 15.209

c1ncc2c(n1)NC2:

- c1ncc2c(n1)[N-]C2: N | 15.162

CC(=O)c1ccnc(C)n1:

- [CH2-]C(=O)c1ccnc(C)n1: C | 15.452

COC(=O)c1cccc(CCC(=O)O)c1:

- COC(=O)c1cccc(CCC(=O)[O-])c1: O | 14.719
- COC(=O)c1cccc(C[CH-]C(=O)O)c1: C | 15.652